## Computed weakest bonds of unstable molecules (gas phase, 298.15 K, machine-learned potential, ±0.02 eV)

molecule	weakest bond	bond dissociation enthalpy (eV)
CC(CC[N+](=O)[O-])O[N+](=O)[O-]	N-O	1.778